# Computed reaction enthalpies from bond strengths (gas phase, 298.15 K, bond dissociation enthalpies in kcal/mol, machine-learned potential, ±0.5 kcal/mol)

CCc1ccc(OC(C)=O)s1 + O (water) → CCO (ethanol) + CC(=O)Oc1cccs1 (2-acetoxythiophene); broken C-C in CCc1ccc(OC(C)=O)s1 107.1, O-H in O (water) 118.6; formed C-O in CCO (ethanol) 93.9, C-H in CC(=O)Oc1cccs1 (2-acetoxythiophene) 117.5; ΔH 225.7 - 211.4 = 14.3 kcal/mol

CCOCN1CC1Br + S (hydrogen sulfide) → CS (methanethiol) + COCN1CC1Br; broken C-C in CCOCN1CC1Br 88.0, S-H in S (hydrogen sulfide) 90.9; formed C-S in CS (methanethiol) 74.4, C-H in COCN1CC1Br 96.8; ΔH 178.9 - 171.2 = 7.7 kcal/mol

CNS(=O)(=O)CS + C (methane) → CCNS(=O)(=O)CS + [H][H] (hydrogen); broken C-H in CNS(=O)(=O)CS 95.6, C-H in C (methane) 104.7; formed C-C in CCNS(=O)(=O)CS 85.6, H-H in [H][H] (hydrogen) 104.1; ΔH 200.3 - 189.7 = 10.6 kcal/mol

N#Cc1cnoc1 + Cl (hydrogen chloride) → N#Cc1conc1Cl + [H][H] (hydrogen); broken C-H in N#Cc1cnoc1 119.0, Cl-H in Cl (hydrogen chloride) 103.0; formed C-Cl in N#Cc1conc1Cl 98.3, H-H in [H][H] (hydrogen) 104.1; ΔH 222.0 - 202.4 = 19.6 kcal/mol